Electron affinities of radicals (calculated, gas phase, 298.15 K, from a machine-learned potential, ±3 kJ/mol)

radical	anion	electron affinity (kJ/mol)
[C]#Cc1cccc(C(=O)OCC(N)=O)c1	[C-]#Cc1cccc(C(=O)OCC(N)=O)c1	350
C#Cc1cccc(C(=O)O[CH]C(N)=O)c1	C#Cc1cccc(C(=O)O[CH-]C(N)=O)c1	179
C#Cc1cccc(C(=O)OCC([NH])=O)c1	C#Cc1cccc(C(=O)OCC([NH-])=O)c1	320